**Calculated bonds broken and formed (isolated molecules, 298.15 K, bond dissociation enthalpies in kcal/mol, ±0.5 kcal/mol)**

CC(=O)OC(O)Cc1ccncc1 + Cl -> CC(=O)OC(O)Cc1ccnc(Cl)c1 + [H][H]
Broken: C-H in CC(=O)OC(O)Cc1ccncc1 107.4, Cl-H in Cl 103.0
Formed: C-Cl in CC(=O)OC(O)Cc1ccnc(Cl)c1 93.2, H-H in [H][H] 104.1
ΔH = 210.4 - 197.3 = 13.1 kcal/mol

CC(=O)OCC(N)O + Cl -> NCl + CC(=O)OCCO
Broken: N-C in CC(=O)OCC(N)O 84.9, Cl-H in Cl 103.0
Formed: N-Cl in NCl 61.3, C-H in CC(=O)OCCO 91.3
ΔH = 187.9 - 152.6 = 35.3 kcal/mol

CC(=O)OCC(O)C#N + S -> CC(=O)OCS + N#CCO
Broken: C-C in CC(=O)OCC(O)C#N 78.2, S-H in S 90.9
Formed: C-S in CC(=O)OCS 74.6, C-H in N#CCO 86.7
ΔH = 169.1 - 161.3 = 7.8 kcal/mol

CC(=O)OCC(O)O + Br -> CC(=O)Br + OCC(O)O
Broken: C-O in CC(=O)OCC(O)O 100.3, Br-H in Br 87.2
Formed: C-Br in CC(=O)Br 69.3, O-H in OCC(O)O 107.6
ΔH = 187.5 - 176.9 = 10.6 kcal/mol